Calculated bond dissociation enthalpies (isolated molecules, 298.15 K, some bonds left out, ±0.5 kcal/mol)

O=C1OC(Br)CC1CO:

bond: radicals formed, bond dissociation enthalpy (kcal/mol)
C-Br: O=C1O[CH]CC1CO + [Br], 69.0
C-C: O=C1[CH]CC(Br)O1 + [CH2]O, 84.3
C-H: O=C1OC(Br)C[C]1CO + [H], 94.4
C-H: O=C1OC(Br)CC1[CH]O + [H], 95.0
C-O: [CH2]C1CC(Br)OC1=O + [OH], 96.5
C-H: O=C1OC(Br)[CH]C1CO + [H], 98.4
C-H: O=C1O[C](Br)CC1CO + [H], 98.8
O-H: [O]CC1CC(Br)OC1=O + [H], 107.1

CSC1NC1[N+](=O)[O-]:

C-N: CSC1[CH]N1 + O=[N+][O-], 65.8
C-S: [CH3] + O=[N+]([O-])C1NC1[S], 74.3
C-S: C[S] + O=[N+]([O-])C1[CH]N1, 78.0
C-H: [CH2]SC1NC1[N+](=O)[O-] + [H], 95.1
C-H: CS[C]1NC1[N+](=O)[O-] + [H], 98.5
N-H: CSC1[N]C1[N+](=O)[O-] + [H], 98.7
C-H: CSC1N[C]1[N+](=O)[O-] + [H], 106.5

CC(=O)c1cccc(CO)c1C(N)=O:

C-H: CC(=O)c1cccc([CH]O)c1C(N)=O + [H], 81.1
C-C: [CH3] + NC(=O)c1c([C]=O)cccc1CO, 84.0
C-O: [CH2]c1cccc(C(C)=O)c1C(N)=O + [OH], 85.0
C-C: C[C]=O + NC(=O)c1[c]cccc1CO, 92.6
C-H: [CH2]C(=O)c1cccc(CO)c1C(N)=O + [H], 95.4
C-C: CC(=O)c1[c]c(CO)ccc1 + N[C]=O, 98.7
C-C: CC(=O)c1ccc[c]c1C(N)=O + [CH2]O, 100.8
O-H: CC(=O)c1cccc(C[O])c1C(N)=O + [H], 107.5
N-H: CC(=O)c1cccc(CO)c1C([NH])=O + [H], 111.8
C-H: CC(=O)c1[c]ccc(CO)c1C(N)=O + [H], 112.0
C-H: CC(=O)c1c[c]cc(CO)c1C(N)=O + [H], 112.8
C-H: CC(=O)c1cc[c]c(CO)c1C(N)=O + [H], 113.2

FC(F)(F)c1ncc(Cl)cn1:

C-Cl: FC(F)(F)c1nc[c]cn1 + [Cl], 96.7
C-C: F[C](F)F + Clc1cn[c]nc1, 103.6
C-H: FC(F)(F)c1n[c]c(Cl)cn1 + [H], 109.0
C-F: [F] + F[C](F)c1ncc(Cl)cn1, 116.9